Calculated bond lengths and angles (gas phase, atoms numbered as in the SMILES, hydrogens last)

CC(C)CC(=N)OCOC(F)(F)F:

{"bond": "C1-C2", "length_angstrom": 1.523}
{"bond": "C2-C3", "length_angstrom": 1.523}
{"bond": "C2-C4", "length_angstrom": 1.540}
{"bond": "C4-C5", "length_angstrom": 1.500}
{"bond": "C5=N6", "length_angstrom": 1.265}
{"bond": "C5-O7", "length_angstrom": 1.368}
{"bond": "O7-C8", "length_angstrom": 1.398}
{"bond": "C8-O9", "length_angstrom": 1.424}
{"bond": "O9-C10", "length_angstrom": 1.342}
{"bond": "C10-F11", "length_angstrom": 1.339}
{"bond": "C10-F12", "length_angstrom": 1.335}
{"bond": "C10-F13", "length_angstrom": 1.320}

{"angle": "C1-C2-C3", "value_degrees": 110.8}
{"angle": "C1-C2-C4", "value_degrees": 112.2}
{"angle": "C3-C2-C4", "value_degrees": 111.8}
{"angle": "C2-C4-C5", "value_degrees": 113.4}
{"angle": "C4-C5-N6", "value_degrees": 128.9}
{"angle": "C4-C5-O7", "value_degrees": 110.8}
{"angle": "N6-C5-O7", "value_degrees": 120.4}
{"angle": "C5-O7-C8", "value_degrees": 116.1}
{"angle": "O7-C8-O9", "value_degrees": 110.9}
{"angle": "C8-O9-C10", "value_degrees": 115.4}
{"angle": "O9-C10-F11", "value_degrees": 112.2}
{"angle": "O9-C10-F12", "value_degrees": 113.0}
{"angle": "O9-C10-F13", "value_degrees": 108.2}
{"angle": "F11-C10-F12", "value_degrees": 106.5}

CC(C)(C)/C=C/S:

{"bond": "C1-C2", "length_angstrom": 1.524}
{"bond": "C2-C3", "length_angstrom": 1.532}
{"bond": "C2-C4", "length_angstrom": 1.532}
{"bond": "C2-C5", "length_angstrom": 1.508}
{"bond": "C5=C6", "length_angstrom": 1.333}
{"bond": "C6-S7", "length_angstrom": 1.756}

{"angle": "C1-C2-C3", "value_degrees": 109.4}
{"angle": "C1-C2-C4", "value_degrees": 109.3}
{"angle": "C1-C2-C5", "value_degrees": 112.4}
{"angle": "C3-C2-C4", "value_degrees": 109.0}
{"angle": "C3-C2-C5", "value_degrees": 108.4}
{"angle": "C4-C2-C5", "value_degrees": 108.3}
{"angle": "C2-C5-C6", "value_degrees": 126.2}
{"angle": "C5-C6-S7", "value_degrees": 126.9}

CC(C)(C)/C=C\S:

{"bond": "C1-C2", "length_angstrom": 1.528}
{"bond": "C2-C3", "length_angstrom": 1.532}
{"bond": "C2-C4", "length_angstrom": 1.532}
{"bond": "C2-C5", "length_angstrom": 1.515}
{"bond": "C5=C6", "length_angstrom": 1.338}
{"bond": "C6-S7", "length_angstrom": 1.761}

{"angle": "C1-C2-C3", "value_degrees": 108.6}
{"angle": "C1-C2-C4", "value_degrees": 108.5}
{"angle": "C1-C2-C5", "value_degrees": 108.3}
{"angle": "C3-C2-C4", "value_degrees": 109.9}
{"angle": "C3-C2-C5", "value_degrees": 110.7}
{"angle": "C4-C2-C5", "value_degrees": 110.7}
{"angle": "C2-C5-C6", "value_degrees": 128.8}
{"angle": "C5-C6-S7", "value_degrees": 126.1}

C1CCC(CCC[C@H]2CCCCN2)CC1:

{"bond": "C1-C2", "length_angstrom": 1.523}
{"bond": "C2-C3", "length_angstrom": 1.534}
{"bond": "C3-C4", "length_angstrom": 1.540}
{"bond": "C4-C5", "length_angstrom": 1.525}
{"bond": "C5-C6", "length_angstrom": 1.523}
{"bond": "C6-C7", "length_angstrom": 1.526}
{"bond": "C7-C8", "length_angstrom": 1.522}
{"bond": "C8-C9", "length_angstrom": 1.529}
{"bond": "C9-C10", "length_angstrom": 1.525}
{"bond": "C10-C11", "length_angstrom": 1.524}
{"bond": "C11-C12", "length_angstrom": 1.525}
{"bond": "C12-N13", "length_angstrom": 1.460}
{"bond": "C4-C14", "length_angstrom": 1.525}
{"bond": "C14-C15", "length_angstrom": 1.536}
{"bond": "C15-C1", "length_angstrom": 1.537}
{"bond": "N13-C8", "length_angstrom": 1.463}

{"angle": "C2-C1-C15", "value_degrees": 110.3}
{"angle": "C1-C2-C3", "value_degrees": 110.1}
{"angle": "C2-C3-C4", "value_degrees": 112.8}
{"angle": "C3-C4-C5", "value_degrees": 110.3}
{"angle": "C3-C4-C14", "value_degrees": 109.3}
{"angle": "C5-C4-C14", "value_degrees": 113.5}
{"angle": "C4-C5-C6", "value_degrees": 114.5}
{"angle": "C5-C6-C7", "value_degrees": 113.2}
{"angle": "C6-C7-C8", "value_degrees": 114.7}
{"angle": "C7-C8-C9", "value_degrees": 111.4}
{"angle": "C7-C8-N13", "value_degrees": 109.9}
{"angle": "C9-C8-N13", "value_degrees": 112.8}
{"angle": "C8-C9-C10", "value_degrees": 111.0}
{"angle": "C9-C10-C11", "value_degrees": 110.4}

O=C(NC1CCCCC1)N1CNC[C@H]2OCC[C@@H]21:

{"bond": "O1=C2", "length_angstrom": 1.221}
{"bond": "C2-N3", "length_angstrom": 1.377}
{"bond": "N3-C4", "length_angstrom": 1.456}
{"bond": "C4-C5", "length_angstrom": 1.526}
{"bond": "C5-C6", "length_angstrom": 1.525}
{"bond": "C6-C7", "length_angstrom": 1.525}
{"bond": "C7-C8", "length_angstrom": 1.525}
{"bond": "C8-C9", "length_angstrom": 1.526}
{"bond": "C2-N10", "length_angstrom": 1.382}
{"bond": "N10-C11", "length_angstrom": 1.485}
{"bond": "C11-N12", "length_angstrom": 1.443}
{"bond": "N12-C13", "length_angstrom": 1.475}
{"bond": "C13-C14", "length_angstrom": 1.517}
{"bond": "C14-O15", "length_angstrom": 1.409}
{"bond": "O15-C16", "length_angstrom": 1.442}
{"bond": "C16-C17", "length_angstrom": 1.541}
{"bond": "C17-C18", "length_angstrom": 1.521}
{"bond": "C9-C4", "length_angstrom": 1.522}
{"bond": "C18-N10", "length_angstrom": 1.452}
{"bond": "C18-C14", "length_angstrom": 1.515}

{"angle": "O1-C2-N3", "value_degrees": 122.6}
{"angle": "O1-C2-N10", "value_degrees": 122.1}
{"angle": "N3-C2-N10", "value_degrees": 115.3}
{"angle": "C2-N3-C4", "value_degrees": 118.8}
{"angle": "N3-C4-C5", "value_degrees": 112.2}
{"angle": "N3-C4-C9", "value_degrees": 109.4}
{"angle": "C5-C4-C9", "value_degrees": 111.0}
{"angle": "C4-C5-C6", "value_degrees": 111.1}
{"angle": "C5-C6-C7", "value_degrees": 111.0}
{"angle": "C6-C7-C8", "value_degrees": 110.9}
{"angle": "C7-C8-C9", "value_degrees": 111.4}
{"angle": "C8-C9-C4", "value_degrees": 111.1}
{"angle": "C2-N10-C11", "value_degrees": 121.6}
{"angle": "C2-N10-C18", "value_degrees": 115.8}

C=C[C@H]1CC[C@H]1Cl:

{"bond": "C1=C2", "length_angstrom": 1.332}
{"bond": "C2-C3", "length_angstrom": 1.489}
{"bond": "C3-C4", "length_angstrom": 1.558}
{"bond": "C4-C5", "length_angstrom": 1.546}
{"bond": "C5-C6", "length_angstrom": 1.530}
{"bond": "C6-Cl7", "length_angstrom": 1.776}
{"bond": "C6-C3", "length_angstrom": 1.549}

{"angle": "C1-C2-C3", "value_degrees": 123.8}
{"angle": "C2-C3-C4", "value_degrees": 112.7}
{"angle": "C2-C3-C6", "value_degrees": 114.5}
{"angle": "C4-C3-C6", "value_degrees": 86.0}
{"angle": "C3-C4-C5", "value_degrees": 89.0}
{"angle": "C4-C5-C6", "value_degrees": 87.1}
{"angle": "C5-C6-Cl7", "value_degrees": 118.3}
{"angle": "C5-C6-C3", "value_degrees": 90.0}
{"angle": "Cl7-C6-C3", "value_degrees": 119.1}